## Computed geometry (gas phase, Å, at the energy minimum)

30
C8H17N2O2P
P 1.491 2.170 -0.321
N 0.835 -1.387 0.204
H -3.084 0.302 -0.908
N 2.876 -0.075 -0.887
H 0.554 2.257 1.942
H -0.099 0.886 -1.645
O -1.230 -1.893 -1.857
H -0.735 1.176 -0.005
C -1.942 -1.490 -0.961
C 1.072 2.951 1.282
H -0.017 -2.469 1.737
H -0.095 -3.223 0.136
C -3.213 -0.732 -1.233
H -4.040 -1.150 -0.660
C -0.181 1.613 -0.837
H -2.338 -2.400 0.912
H 0.444 3.819 1.083
H -0.728 2.478 -1.212
H -3.440 -0.753 -2.294
C 1.248 -0.340 0.944
O 0.830 -0.109 2.074
H 1.983 3.298 1.768
H 2.964 0.868 1.054
C 2.258 0.569 0.272
C -1.590 -1.719 0.493
C -0.193 -2.286 0.679
H 3.564 -0.758 -0.596
H 1.151 -1.433 -0.751
H -1.692 -0.781 1.043
H 3.348 0.614 -1.457
SMILES: CC(=O)CCNC(=O)[C@@H](N)P(C)C

33
C13H15N3O2
O 1.436 0.147 2.310
C 0.265 -0.163 2.393
C 1.158 -0.655 -1.123
H 0.432 2.596 2.712
N 0.267 2.261 0.685
H -1.152 2.970 2.016
H 2.038 -0.191 -0.701
C -0.833 0.878 2.382
C -1.138 -1.844 -2.162
H 1.701 3.087 -1.702
H -1.294 0.889 3.373
C -0.131 -2.633 -1.599
N 1.644 2.081 -1.619
H -0.316 2.047 -2.507
N -0.409 -5.209 -1.499
H -2.026 -2.314 -2.558
H 1.789 -2.650 -0.637
C 0.254 1.649 -1.664
C -0.172 -1.599 2.485
C 1.018 -2.036 -1.080
H -0.913 -1.729 3.273
H -1.773 0.150 -2.618
H -0.648 -1.878 1.543
H 1.238 2.007 0.593
C -0.505 2.082 -0.405
H 0.686 -2.241 2.660
C -0.988 -0.467 -2.203
O -1.722 2.172 -0.410
C 0.160 0.138 -1.688
C -0.326 2.262 2.008
H 2.158 1.685 -2.396
C -0.283 -4.058 -1.546
H -1.614 0.566 1.684
SMILES: CC(=O)CCNC(=O)[C@@H](N)c1ccc(C#N)cc1

26
C7H14N2O3
O 0.192 -0.940 -1.812
N 1.695 1.237 1.600
C -0.957 -3.018 -1.962
H -0.892 -2.877 -3.036
C 0.064 -2.185 0.233
C -0.193 -1.941 -1.250
O -1.576 -0.125 0.907
H 0.878 0.865 -1.445
H -1.059 1.495 -0.998
H 1.473 -0.775 1.036
N 0.500 -1.015 0.926
C -0.377 -0.005 1.117
H 0.227 3.363 1.033
C -0.301 2.230 -0.726
H -2.001 -2.957 -1.649
O 0.982 1.779 -1.155
H -0.100 1.417 2.635
H -0.860 -2.559 0.676
H 2.033 1.591 0.713
C 0.232 1.307 1.601
C -0.344 2.469 0.777
H 2.074 1.818 2.333
H -0.532 3.160 -1.248
H -1.382 2.642 1.061
H -0.591 -4.006 -1.683
H 0.814 -2.973 0.318
SMILES: CC(=O)CNC(=O)[C@@H](N)CCO